**Calculated isomers of C15H20OS (isolated molecules, 298.15 K, from a machine-learned potential, ±1.1 kJ/mol)**

| isomer | relative enthalpy (kJ/mol) |
| --- | --- |
| C=C[C@@H](S/C=C/C(C)C)c1ccc(OC)cc1 | 1 |
| C=C[C@@H](S/C=C\C(C)C)c1ccc(OC)cc1 | 0 |